**Conformers (computed, gas phase, atoms numbered as in the SMILES, hydrogens last, ±0.1 kcal/mol)**

OCc1cscc1C(F)(F)F

conformer	shape	ΔE (kcal/mol)
1	H12-O1-C2-C3 67°; O1-C2-C3-C4 94°; C6-C7-C8-F9 -127°	0.00
2	H12-O1-C2-C3 -180°; O1-C2-C3-C4 -2°; C6-C7-C8-F9 119°	0.17
3	H12-O1-C2-C3 -55°; O1-C2-C3-C4 122°; C6-C7-C8-F9 19°	1.20
4	H12-O1-C2-C3 -162°; O1-C2-C3-C4 -117°; C6-C7-C8-F9 101°	1.91

OCc1cscc1C1CC1

conformer	shape	ΔE (kcal/mol)
1	H11-O1-C2-C3 50°; O1-C2-C3-C4 -105°; C6-C7-C8-C9 22°	0.00
2	H11-O1-C2-C3 61°; O1-C2-C3-C4 13°; C6-C7-C8-C9 27°	0.01
3	H11-O1-C2-C3 178°; O1-C2-C3-C4 0°; C6-C7-C8-C9 -99°	0.36